Calculated vibrations (gas phase, harmonic):

N#C[C@@H]1C[C@@H](N)CCC1=O, C7H10N2O

Harmonic vibrations (cm^-1): 70, 112, 142, 199, 219, 280, 326, 375, 386, 416, 470, 511, 594, 623, 724, 755, 833, 851, 898, 929, 958, 1012, 1056, 1057, 1076, 1114, 1128, 1152, 1217, 1239, 1273, 1301, 1332, 1352, 1386, 1395, 1402, 1419, 1474, 1492, 1503, 1660, 1790, 2302, 2992, 3042, 3051, 3056, 3063, 3087, 3100, 3133, 3499, 3583
Zero-point energy: 4.551 eV
Entropy at 298.15 K (vibrations below 60 cm^-1 counted as 60): 395.6 J/(mol K)
Rotational constants (GHz): 2.118, 1.112, 0.824

CP(C)[C@@H]1CC[C@H](N(N)C#Cc2ccsc2)S[C@H]1C(C)(C)C, C17H27N2PS2

Harmonic vibrations (cm^-1): 13, 19, 27, 32, 50, 67, 78, 88, 112, 128, 161, 168, 197, 209, 218, 222, 231, 239, 244, 254, 269, 276, 281, 305, 319, 321, 332, 352, 370, 378, 392, 412, 429, 443, 456, 475, 497, 508, 526, 607, 627, 636, 643, 674, 692, 695, 711, 725, 746, 793, 797, 799, 832, 851, 861, 887, 891, 902, 905, 932, 938, 946, 947, 952, 961, 968, 987, 1001, 1020, 1044, 1056, 1097, 1111, 1117, 1138, 1167, 1201, 1211, 1220, 1234, 1243, 1259, 1266, 1283, 1286, 1313, 1319, 1332, 1334, 1339, 1352, 1360, 1391, 1396, 1398, 1398, 1401, 1426, 1454, 1455, 1463, 1473, 1477, 1482, 1488, 1493, 1497, 1498, 1514, 1516, 1528, 1570, 1674, 2294, 3011, 3019, 3022, 3025, 3026, 3032, 3037, 3040, 3047, 3081, 3087, 3095, 3099, 3101, 3103, 3104, 3107, 3108, 3121, 3122, 3124, 3135, 3222, 3255, 3256, 3447, 3562
Zero-point energy: 11.219 eV
Entropy at 298.15 K (vibrations below 60 cm^-1 counted as 60): 699.9 J/(mol K)
Rotational constants (GHz): 0.372, 0.122, 0.105

CC(=O)[C@@H](O)C(=O)CCC(=O)O, C7H10O5

Harmonic vibrations (cm^-1): 38, 54, 70, 90, 116, 149, 157, 212, 261, 286, 319, 377, 445, 472, 494, 506, 515, 569, 606, 632, 649, 699, 792, 838, 866, 948, 1002, 1014, 1034, 1055, 1107, 1162, 1178, 1201, 1231, 1262, 1270, 1323, 1330, 1397, 1408, 1422, 1433, 1463, 1464, 1475, 1476, 1759, 1778, 1808, 3028, 3055, 3056, 3076, 3119, 3129, 3132, 3173, 3685, 3771
Zero-point energy: 4.676 eV
Entropy at 298.15 K (vibrations below 60 cm^-1 counted as 60): 468.0 J/(mol K)
Rotational constants (GHz): 1.414, 0.668, 0.583

Nc1cnc(C(=O)O)nc1, C5H5N3O2

Harmonic vibrations (cm^-1): 82, 98, 198, 298, 304, 362, 369, 426, 491, 528, 554, 623, 657, 698, 716, 770, 835, 869, 928, 960, 1050, 1100, 1158, 1253, 1287, 1306, 1335, 1407, 1456, 1493, 1605, 1630, 1670, 1853, 3156, 3168, 3580, 3662, 3686
Zero-point energy: 2.952 eV
Entropy at 298.15 K (vibrations below 60 cm^-1 counted as 60): 375.5 J/(mol K)
Rotational constants (GHz): 3.982, 0.850, 0.701